Proton affinities, computed (isolated molecules, 298.15 K, ±2 kJ/mol)

**C=Cc1cccnc1N(C)C**

ion formed            atom  proton affinity (kJ/mol)
C=Cc1ccc[nH+]c1N(C)C  N     968.7
C=Cc1cccnc1[NH+](C)C  N     951.7

**C=CCOC(=O)CC(=O)OC**

ion formed              atom  proton affinity (kJ/mol)
C=CCOC(=[OH+])CC(=O)OC  O     888.8
C=CCOC(=O)CC(=[OH+])OC  O     887.1

**CCCC(C)CS**

ion formed      atom  proton affinity (kJ/mol)
CCCC(C)C[SH2+]  S     810.6